## Computed bond dissociation enthalpy by substituent (isolated molecules, 298.15 K, ±0.6 kcal/mol)

| substituent | molecule | product | bond dissociation enthalpy (kcal/mol) |
| --- | --- | --- | --- |
| 2-hydroxyethyl | OCCc1ccc(-c2ccc(Cl)cc2)[nH]1 | OCCc1[c]cc(-c2ccc(Cl)cc2)[nH]1 + [H] | 119.3 |
| tert-butyl | CC(C)(C)c1ccc(-c2ccc(Cl)cc2)[nH]1 | CC(C)(C)c1[c]cc(-c2ccc(Cl)cc2)[nH]1 + [H] | 119.0 |
| isopropyl | CC(C)c1ccc(-c2ccc(Cl)cc2)[nH]1 | CC(C)c1[c]cc(-c2ccc(Cl)cc2)[nH]1 + [H] | 119.2 |
| methylsulfinyl | CS(=O)c1ccc(-c2ccc(Cl)cc2)[nH]1 | CS(=O)c1[c]cc(-c2ccc(Cl)cc2)[nH]1 + [H] | 119.9 |
| mercapto | Sc1ccc(-c2ccc(Cl)cc2)[nH]1 | Sc1[c]cc(-c2ccc(Cl)cc2)[nH]1 + [H] | 120.0 |
| H | Clc1ccc(-c2ccc[nH]2)cc1 | Clc1ccc(-c2c[c]c[nH]2)cc1 + [H] | 119.5 |

| substituent | molecule | product | bond dissociation enthalpy (kcal/mol) |
| --- | --- | --- | --- |
| formyl | O=CC(Cl)NC(=O)c1ccccc1 | O=[C]NC(Cl)C=O + [c]1ccccc1 | 103.3 |
| H | O=C(NCCl)c1ccccc1 | O=[C]NCCl + [c]1ccccc1 | 102.1 |
| ethyl | CCC(Cl)NC(=O)c1ccccc1 | CCC(Cl)N[C]=O + [c]1ccccc1 | 101.9 |
| methoxycarbonyl | COC(=O)C(Cl)NC(=O)c1ccccc1 | COC(=O)C(Cl)N[C]=O + [c]1ccccc1 | 103.0 |
| hydroxymethyl | O=C(NC(Cl)CO)c1ccccc1 | O=[C]NC(Cl)CO + [c]1ccccc1 | 102.8 |
| vinyl | C=CC(Cl)NC(=O)c1ccccc1 | C=CC(Cl)N[C]=O + [c]1ccccc1 | 102.3 |
| chloro | O=C(NC(Cl)Cl)c1ccccc1 | O=[C]NC(Cl)Cl + [c]1ccccc1 | 103.1 |
| methylsulfonyl | CS(=O)(=O)C(Cl)NC(=O)c1ccccc1 | CS(=O)(=O)C(Cl)N[C]=O + [c]1ccccc1 | 104.2 |
| acetyl | CC(=O)C(Cl)NC(=O)c1ccccc1 | CC(=O)C(Cl)N[C]=O + [c]1ccccc1 | 103.1 |
| trifluoromethyl | O=C(NC(Cl)C(F)(F)F)c1ccccc1 | O=[C]NC(Cl)C(F)(F)F + [c]1ccccc1 | 103.4 |
| carboxy | O=C(NC(Cl)C(=O)O)c1ccccc1 | O=[C]NC(Cl)C(=O)O + [c]1ccccc1 | 103.2 |
| dimethylamino | CN(C)C(Cl)NC(=O)c1ccccc1 | CN(C)C(Cl)N[C]=O + [c]1ccccc1 | 101.8 |

| substituent | molecule | product | bond dissociation enthalpy (kcal/mol) |
| --- | --- | --- | --- |
| trifluoromethyl | CSN1CCOC(C(F)(F)F)C1 | CSN1CCO[C](C(F)(F)F)C1 + [H] | 96.9 |
| acetoxy | CSN1CCOC(OC(C)=O)C1 | CSN1CCO[C](OC(C)=O)C1 + [H] | 99.0 |
| tert-butyl | CSN1CCOC(C(C)(C)C)C1 | CSN1CCO[C](C(C)(C)C)C1 + [H] | 96.3 |
| ethyl | CCC1CN(SC)CCO1 | CC[C]1CN(SC)CCO1 + [H] | 96.5 |
| mercapto | CSN1CCOC(S)C1 | CSN1CCO[C](S)C1 + [H] | 95.1 |
| bromo | CSN1CCOC(Br)C1 | CSN1CCO[C](Br)C1 + [H] | 94.8 |
| phenyl | CSN1CCOC(c2ccccc2)C1 | CSN1CCO[C](c2ccccc2)C1 + [H] | 85.9 |
| amino | CSN1CCOC(N)C1 | CSN1CCO[C](N)C1 + [H] | 95.6 |
| benzyl | CSN1CCOC(Cc2ccccc2)C1 | CSN1CCO[C](Cc2ccccc2)C1 + [H] | 96.3 |
| methoxy | COC1CN(SC)CCO1 | CO[C]1CN(SC)CCO1 + [H] | 95.8 |
| acetamido | CSN1CCOC(NC(C)=O)C1 | CSN1CCO[C](NC(C)=O)C1 + [H] | 95.6 |
| methylsulfonyl | CSN1CCOC(S(C)(=O)=O)C1 | CSN1CCO[C](S(C)(=O)=O)C1 + [H] | 95.6 |